Calculated enthalpies of isomers (isolated molecules, 298.15 K):

C14H23FN2O (±0.03 eV)

{"isomer": "O/N=C/[C@@H]1C[C@@H](F)C[C@H]1CC[C@H]1C[C@@H]2CCN[C@@H]21", "enthalpy_above_the_lowest_of_these_ev": 2.167}
{"isomer": "C=C(C)C(=C)[C@@H]1C[C@@H](F)N(C(C)C)[C@H]1NC(C)=O", "enthalpy_above_the_lowest_of_these_ev": 0.000}

C8H11NO3 (±0.01 eV)

{"isomer": "CC(=O)N/C=C/[C@@H](C=O)[C@H]1CO1", "enthalpy_above_the_lowest_of_these_ev": 0.136}
{"isomer": "CC(=O)N/C=C/[C@@H](C=O)[C@@H]1CO1", "enthalpy_above_the_lowest_of_these_ev": 0.124}
{"isomer": "CC(=O)N/C=C\\[C@@H](C=O)[C@H]1CO1", "enthalpy_above_the_lowest_of_these_ev": 0.019}
{"isomer": "CC(=O)N/C=C\\[C@@H](C=O)[C@@H]1CO1", "enthalpy_above_the_lowest_of_these_ev": 0.000}

C11H10ClF3 (±0.011 eV)

{"isomer": "FC(F)(F)c1ccc([C@@H]2C[C@@H]2CCl)cc1", "enthalpy_above_the_lowest_of_these_ev": 0.023}
{"isomer": "FC(F)(F)c1ccc([C@@H]2C[C@H]2CCl)cc1", "enthalpy_above_the_lowest_of_these_ev": 0.000}

C12H25BN2O2 (±0.012 eV)

{"isomer": "CCC[C@@H]1CCC[C@@H]2CN(C)CN[C@]12B(O)O", "enthalpy_above_the_lowest_of_these_ev": 0.534}
{"isomer": "CCC[C@@H]1CCC[C@H]2CN(C)CN[C@]12B(O)O", "enthalpy_above_the_lowest_of_these_ev": 0.156}
{"isomer": "CCC[C@@H]1CCC[C@H]2CN(C)CN[C@@]12B(O)O", "enthalpy_above_the_lowest_of_these_ev": 0.050}
{"isomer": "CCC[C@@H]1CCC[C@@H]2CN(C)CN[C@@]12B(O)O", "enthalpy_above_the_lowest_of_these_ev": 0.000}